**Computed geometry (isolated molecules, Å, at the energy minimum)**

19
C6H11NO
C -1.0828 -1.5592 0.0193
H 1.7116 -1.6759 0.7624
C -0.9512 -0.2285 -0.6147
O -2.2203 0.8866 1.1027
C 1.8426 1.4863 0.2653
H 2.5504 2.2976 0.1824
H -1.8776 -1.7319 0.7300
H 3.2125 0.0350 -0.3573
H 1.3022 -1.4627 -0.9333
C 1.3033 -0.9589 0.0457
H -0.7556 -2.4194 -0.5514
H -2.8067 0.8259 -0.8354
H -1.4008 1.8532 -0.5346
C -1.8813 0.9062 -0.2658
C 2.1994 0.2382 -0.0292
H -1.4172 0.6081 1.5612
N -0.0464 -0.6233 0.4609
H -0.5266 -0.1999 -1.6129
H 0.8445 1.7226 0.6047
SMILES: C=CC[N@]1C[C@H]1CO

23
C7H14N2
H -2.4934 -0.0647 -1.9888
C -0.4194 -1.5004 -1.0597
C 0.8662 0.4129 1.5318
H 2.7627 0.2737 -0.4748
H 0.5937 -1.5813 -0.6739
H -0.3699 -1.3632 -2.1503
H -0.9486 -2.4296 -0.8550
H 0.0055 -0.2298 1.7500
C -2.4663 -0.2750 -0.9092
H -0.1288 1.0630 -1.6232
H 0.9941 1.0795 2.3888
H 3.8031 -1.0388 0.3245
H -2.9827 0.5278 -0.3876
H -1.3469 1.6969 1.1594
H -3.0003 -1.2073 -0.7316
H 2.2905 -1.1055 2.2152
C 2.9331 -0.3990 0.3536
C -0.3930 0.8249 -0.5911
H -0.6537 2.9607 0.0202
N -1.1082 -0.3976 -0.4040
C 2.0964 -0.4301 1.3889
C -0.6633 1.9318 0.3505
N 0.6293 1.2510 0.3662
SMILES: C=CC[N@]1C[C@@H]1N(C)C

21
C7H11NO2
H 2.5923 -0.9091 0.4706
H -1.1073 -0.5143 3.1572
H -2.0222 -0.9303 1.7125
C -0.6927 -0.7532 -1.7959
H -1.2675 -1.6386 -2.0443
N 1.4305 0.2028 -1.0099
H 0.6494 -1.6922 -0.4473
C 0.6989 -1.0186 -1.3119
C -1.2455 0.4502 -1.9284
C 1.2397 0.7795 0.3035
C -0.7849 0.7679 1.4835
H -0.6999 1.3517 -1.6926
H -2.5130 0.4784 2.6777
H -2.2618 0.5545 -2.2791
O 0.3768 0.1200 1.1991
C 2.4878 0.0633 0.0035
O -1.0412 1.8767 1.1037
H 1.2610 -1.5431 -2.0876
H 3.4042 0.6016 -0.1883
C -1.6685 -0.1009 2.3231
H 1.1638 1.8539 0.3508
SMILES: C=CC[N@]1C[C@@H]1OC(C)=O